Computed vibrations of CC(=O)NCSSCC(F)(F)F, C5H8F3NOS2 (isolated molecules, harmonic):

Vibrational wavenumbers, cm⁻¹: 24, 30, 43, 58, 82, 101, 115, 150, 220, 238, 304, 357, 362, 375, 474, 515, 526, 538, 542, 596, 640, 648, 688, 768, 844, 856, 886, 988, 1024, 1057, 1108, 1140, 1162, 1254, 1269, 1276, 1301, 1330, 1351, 1406, 1445, 1468, 1480, 1495, 1542, 1750, 3059, 3080, 3083, 3141, 3150, 3155, 3159, 3640
Zero-point energy: 3.800 eV
Entropy at 298.15 K (vibrations below 60 cm^-1 counted as 60): 499.5 J/(mol K)
Rotational constants (GHz): 1.182, 0.416, 0.368